**Vibrations (computed, isolated molecules, harmonic)**

CC(=O)NCNC(=O)[C@@H](N)C1CC1, C8H15N3O2

Harmonic vibrations (cm^-1): 20, 35, 40, 58, 68, 80, 136, 184, 190, 246, 274, 294, 329, 335, 410, 418, 498, 539, 562, 611, 627, 645, 728, 740, 784, 831, 846, 862, 907, 917, 962, 969, 1008, 1052, 1059, 1077, 1084, 1100, 1108, 1129, 1141, 1157, 1202, 1224, 1246, 1277, 1290, 1323, 1344, 1364, 1405, 1425, 1434, 1469, 1476, 1480, 1495, 1519, 1541, 1549, 1654, 1732, 1749, 3013, 3058, 3106, 3137, 3141, 3154, 3158, 3159, 3171, 3231, 3248, 3505, 3593, 3609, 3637
Zero-point energy: 6.520 eV
Entropy at 298.15 K (vibrations below 60 cm^-1 counted as 60): 507.8 J/(mol K)
Rotational constants (GHz): 1.152, 0.476, 0.423

CC(=O)C[C@@H](O)/C=C/C(N)=O, C7H11NO3

Harmonic vibrations (cm^-1): 35, 47, 70, 79, 103, 116, 154, 173, 200, 269, 314, 338, 451, 471, 501, 563, 566, 584, 609, 688, 726, 832, 849, 879, 919, 941, 985, 1001, 1023, 1088, 1096, 1165, 1196, 1222, 1240, 1276, 1312, 1345, 1384, 1397, 1404, 1435, 1455, 1473, 1486, 1627, 1716, 1760, 1762, 2990, 3035, 3048, 3080, 3118, 3167, 3167, 3193, 3615, 3756, 3779
Zero-point energy: 4.852 eV
Entropy at 298.15 K (vibrations below 60 cm^-1 counted as 60): 473.4 J/(mol K)
Rotational constants (GHz): 3.114, 0.405, 0.375

COC[C@@H](C=O)NC(C)=O, C6H11NO3

Harmonic vibrations (cm^-1): 38, 51, 74, 90, 94, 135, 173, 218, 231, 256, 342, 357, 438, 476, 610, 624, 672, 692, 858, 918, 951, 997, 1020, 1060, 1063, 1103, 1170, 1186, 1212, 1228, 1250, 1284, 1327, 1372, 1406, 1410, 1418, 1481, 1482, 1494, 1501, 1511, 1528, 1552, 1735, 1787, 2964, 2983, 3001, 3029, 3058, 3060, 3064, 3147, 3147, 3149, 3632
Zero-point energy: 4.718 eV
Entropy at 298.15 K (vibrations below 60 cm^-1 counted as 60): 454.2 J/(mol K)
Rotational constants (GHz): 1.582, 0.924, 0.704